## Computed tautomeric equilibria (isolated molecules, 298.15 K, from a machine-learned potential, ±0.018 eV)

| tautomer A | tautomer B | ΔH (A to B) (eV) | ΔG (A to B) (eV) | B at equilibrium (%) |
| --- | --- | --- | --- | --- |
| CN(C)CNC(=O)CBr | CN(C)CN=C(O)CBr | 0.462 | 0.492 | <1 |
| CN(C)CNC(=O)CBr | CN(C)CNC(O)=CBr | 1.015 | 1.017 | <1 |